Bond lengths and angles, computed (gas phase, atoms numbered as in the SMILES, hydrogens last)

C1CC[C@@H]2[C@@H]3CCN[C@H]3O[C@@H]2NC1

| bond | length (Å) |
| --- | --- |
| C1-C2 | 1.528 |
| C2-C3 | 1.528 |
| C3-C4 | 1.531 |
| C4-C5 | 1.521 |
| C5-C6 | 1.516 |
| C6-C7 | 1.577 |
| C7-N8 | 1.494 |
| N8-C9 | 1.451 |
| C9-O10 | 1.400 |
| O10-C11 | 1.475 |
| C11-N12 | 1.423 |
| N12-C13 | 1.463 |
| C13-C1 | 1.524 |
| C11-C4 | 1.560 |
| C9-C5 | 1.509 |
| C1-H14 | 1.091 |
| C1-H15 | 1.093 |
| C2-H16 | 1.091 |
| C2-H17 | 1.091 |
| C3-H18 | 1.093 |
| C3-H19 | 1.092 |
| C4-H20 | 1.092 |
| C5-H21 | 1.097 |
| C6-H22 | 1.090 |
| C6-H23 | 1.088 |
| C7-H24 | 1.087 |
| C7-H25 | 1.088 |
| N8-H26 | 1.015 |
| C9-H27 | 1.100 |
| C11-H28 | 1.091 |
| N12-H29 | 1.009 |
| C13-H30 | 1.089 |
| C13-H31 | 1.094 |

| angle | value (degrees) |
| --- | --- |
| C2-C1-C13 | 113.0 |
| C1-C2-C3 | 113.3 |
| C2-C3-C4 | 113.8 |
| C3-C4-C5 | 113.7 |
| C3-C4-C11 | 118.2 |
| C5-C4-C11 | 97.7 |
| C4-C5-C6 | 131.8 |
| C4-C5-C9 | 100.8 |
| C6-C5-C9 | 100.4 |
| C5-C6-C7 | 100.5 |
| C6-C7-N8 | 108.9 |
| C7-N8-C9 | 100.7 |
| N8-C9-O10 | 119.3 |
| N8-C9-C5 | 105.4 |

C1CC[C@@H]2[C@@H]3CCN[C@H]3O[C@H]2NC1

| bond | length (Å) |
| --- | --- |
| C1-C2 | 1.536 |
| C2-C3 | 1.542 |
| C3-C4 | 1.521 |
| C4-C5 | 1.526 |
| C5-C6 | 1.516 |
| C6-C7 | 1.558 |
| C7-N8 | 1.498 |
| N8-C9 | 1.433 |
| C9-O10 | 1.413 |
| O10-C11 | 1.431 |
| C11-N12 | 1.428 |
| N12-C13 | 1.461 |
| C13-C1 | 1.539 |
| C11-C4 | 1.572 |
| C9-C5 | 1.505 |
| C1-H14 | 1.093 |
| C1-H15 | 1.093 |
| C2-H16 | 1.091 |
| C2-H17 | 1.093 |
| C3-H18 | 1.092 |
| C3-H19 | 1.093 |
| C4-H20 | 1.091 |
| C5-H21 | 1.093 |
| C6-H22 | 1.091 |
| C6-H23 | 1.088 |
| C7-H24 | 1.090 |
| C7-H25 | 1.090 |
| N8-H26 | 1.009 |
| C9-H27 | 1.107 |
| C11-H28 | 1.099 |
| N12-H29 | 1.013 |
| C13-H30 | 1.090 |
| C13-H31 | 1.094 |

| angle | value (degrees) |
| --- | --- |
| C2-C1-C13 | 114.9 |
| C1-C2-C3 | 116.1 |
| C2-C3-C4 | 112.8 |
| C3-C4-C5 | 119.0 |
| C3-C4-C11 | 111.3 |
| C5-C4-C11 | 101.0 |
| C4-C5-C6 | 132.8 |
| C4-C5-C9 | 101.4 |
| C6-C5-C9 | 100.5 |
| C5-C6-C7 | 99.3 |
| C6-C7-N8 | 106.9 |
| C7-N8-C9 | 104.4 |
| N8-C9-O10 | 119.6 |
| N8-C9-C5 | 103.3 |